Distorted molecules, calculated positions (bohr) and forces (hartree/bohr, ±0.00018). Atoms in the order of the SMILES, hydrogens last

C=C/C=C(\C(=C)C)C(=O)C(=O)O:

Energy above the relaxed shape: 0.0526 hartree

atom x y z Fx Fy Fz
C1 -1.733 -1.509 6.021 -0.0198 0.0049 0.0795
C2 -0.663 -0.261 4.176 0.0077 -0.0146 -0.0369
C3 -1.137 -1.140 1.654 -0.0202 0.0030 -0.0409
C4 -0.211 0.020 -0.541 -0.0393 -0.0638 0.0388
C5 1.419 2.109 -0.338 0.1115 -0.0756 -0.0596
C6 0.714 4.267 0.291 -0.0080 0.1377 0.0274
C7 4.339 1.514 -1.221 -0.0532 0.0559 0.0101
C8 -0.797 -0.986 -3.023 0.0141 0.0360 -0.0235
O9 -0.005 0.137 -4.957 -0.0115 -0.0229 0.0282
C10 -2.564 -3.224 -3.471 0.0500 0.0611 -0.1169
O11 -3.578 -4.543 -2.136 -0.0578 -0.0748 0.1033
O12 -2.885 -3.551 -6.009 -0.0047 -0.0072 0.0096
H13 -3.224 -2.937 5.977 0.0095 0.0024 -0.0129
H14 -1.365 -0.826 7.999 -0.0018 -0.0107 -0.0203
H15 0.715 1.162 4.462 0.0076 0.0127 0.0056
H16 -2.577 -2.705 1.514 0.0229 0.0170 -0.0026
H17 2.091 5.945 0.304 -0.0242 -0.0278 0.0019
H18 -1.243 4.683 0.673 -0.0026 0.0019 0.0044
H19 5.012 0.224 0.066 0.0197 -0.0343 0.0263
H20 5.460 3.261 -1.059 -0.0062 -0.0061 -0.0015
H21 4.404 0.841 -3.110 -0.0022 -0.0072 -0.0140
H22 -1.866 -2.335 -6.860 0.0086 0.0123 -0.0061

Cc1ccc(/C(O)=C/C(=O)CC(F)(F)F)cc1:

Energy above the relaxed shape: 0.0210 hartree

atom x y z Fx Fy Fz
C1 -5.018 -1.580 7.844 -0.0473 0.0286 0.0040
C2 -3.743 -1.504 5.400 0.0133 -0.0265 -0.0358
C3 -2.019 0.358 4.840 0.0124 0.0318 0.0068
C4 -0.783 0.507 2.555 0.0104 -0.0120 -0.0268
C5 -1.191 -1.420 0.681 0.0333 0.0475 0.0099
C6 0.143 -1.336 -1.755 -0.0010 0.0196 -0.0031
O7 0.107 -3.473 -3.025 -0.0160 -0.0139 0.0261
C8 1.240 0.813 -2.779 -0.0096 -0.0102 0.0088
C9 2.394 0.595 -5.224 0.0159 0.0575 0.0241
O10 2.484 -1.317 -6.456 0.0016 -0.0295 -0.0282
C11 3.721 3.071 -6.239 -0.0120 -0.0375 -0.0010
C12 6.056 3.716 -4.766 0.0105 0.0259 -0.0027
F13 5.514 4.612 -2.386 0.0091 -0.0173 -0.0226
F14 7.286 5.635 -5.964 -0.0066 -0.0069 0.0086
F15 7.732 1.827 -4.649 -0.0127 0.0048 0.0100
C16 -2.769 -3.348 1.255 -0.0150 -0.0296 -0.0192
C17 -4.011 -3.371 3.507 -0.0422 -0.0215 0.0483
H18 -3.781 -0.950 9.315 0.0060 0.0019 0.0103
H19 -5.828 -3.391 8.311 0.0005 -0.0060 0.0003
H20 -6.696 -0.159 7.787 0.0266 -0.0230 0.0035
H21 -1.613 1.845 6.220 -0.0024 -0.0059 -0.0025
H22 0.618 2.019 2.204 -0.0121 -0.0116 0.0030
H23 0.880 -3.183 -4.636 0.0139 0.0039 -0.0224
H24 1.186 2.624 -1.796 0.0005 -0.0100 -0.0049
H25 2.374 4.601 -6.127 0.0009 0.0065 -0.0007
H26 4.222 2.627 -8.206 0.0014 0.0072 0.0082
H27 -3.104 -4.856 -0.127 0.0029 0.0073 0.0076
H28 -5.351 -4.970 3.978 0.0176 0.0189 -0.0096

COc1ccc(/C=C/C=C/O)cc1:

Energy above the relaxed shape: 0.2506 hartree

atom x y z Fx Fy Fz
C1 4.595 -7.745 3.726 -0.3820 0.1635 -0.1254
O2 5.256 -5.238 2.368 -0.0191 -0.0198 0.0399
C3 3.231 -3.731 1.937 -0.0110 0.0025 -0.0419
C4 3.626 -1.408 0.746 0.2648 -0.1052 0.0822
C5 2.304 0.363 0.042 -0.1072 0.1169 -0.0524
C6 -0.217 -0.082 0.067 -0.0807 -0.0533 0.0151
C7 -2.196 1.675 -0.718 -0.0621 -0.0355 0.0080
C8 -1.885 3.966 -1.793 -0.1211 -0.0630 0.0248
C9 -3.761 5.653 -2.536 -0.1241 -0.0428 0.0011
C10 -3.700 7.885 -3.622 0.0402 -0.0093 0.0068
O11 -5.541 9.437 -4.269 0.1107 0.0660 -0.0319
C12 -1.044 -2.622 1.002 -0.0275 0.0860 -0.0312
C13 0.706 -4.359 1.812 -0.0236 -0.0103 0.0242
H14 6.053 -8.316 3.912 0.3260 -0.1421 0.0621
H15 3.065 -7.489 5.209 0.0360 -0.0005 -0.0086
H16 3.435 -8.702 2.034 0.0299 0.0066 0.0408
H17 6.070 -0.894 0.891 -0.0702 -0.0176 -0.0089
H18 2.885 2.156 -0.590 0.0178 0.0155 -0.0060
H19 -4.256 0.756 -0.391 0.0461 0.0289 -0.0105
H20 -0.172 4.315 -1.814 0.1665 0.0538 -0.0144
H21 -5.941 4.762 -2.412 0.0564 0.0219 0.0042
H22 -1.776 8.385 -3.958 0.0055 0.0288 -0.0104
H23 -7.050 8.854 -4.021 -0.1182 -0.0538 0.0236
H24 -3.228 -2.770 1.038 0.0438 -0.0107 0.0030
H25 -0.191 -5.908 2.694 0.0030 -0.0263 0.0060

C=C[C@@H](O/C=C\CC#N)C(N)=O:

Energy above the relaxed shape: 0.1148 hartree

atom x y z Fx Fy Fz
C1 0.979 -4.746 3.888 -0.0001 0.0000 0.0008
C2 1.726 -3.639 1.761 0.0001 0.0009 -0.0005
C3 1.977 -0.839 1.381 0.0002 -0.0008 0.0009
O4 0.904 -0.291 -1.039 0.0013 0.0011 -0.0013
C5 1.620 1.948 -2.068 -0.0026 -0.0025 0.0006
C6 0.392 2.884 -4.056 0.0127 0.0052 -0.0005
C7 -1.872 1.558 -5.168 0.1703 0.0190 -0.1585
C8 -3.596 1.346 -3.607 -0.3597 -0.0415 0.3462
N9 -5.434 1.137 -1.750 0.1667 0.0188 -0.1692
C10 0.730 0.666 3.503 -0.0018 0.0008 -0.0002
N11 -1.670 1.391 3.076 0.0015 -0.0005 0.0005
O12 1.897 1.093 5.440 0.0006 -0.0002 0.0004
H13 0.485 -3.664 5.550 0.0000 -0.0002 -0.0002
H14 0.881 -6.779 4.016 0.0000 -0.0002 0.0000
H15 2.239 -4.753 0.124 0.0001 -0.0002 -0.0002
H16 3.972 -0.303 1.375 0.0002 0.0000 -0.0001
H17 3.227 2.880 -1.209 0.0001 0.0006 -0.0002
H18 1.027 4.638 -4.872 -0.0006 -0.0001 -0.0004
H19 -1.382 -0.341 -5.805 0.0068 -0.0026 -0.0075
H20 -2.605 2.590 -6.788 0.0051 0.0019 -0.0088
H21 -2.580 2.313 4.461 0.0001 0.0001 0.0001
H22 -2.609 0.946 1.483 -0.0009 0.0001 -0.0019

C#CCC(=O)/C=C/CO:

Energy above the relaxed shape: 0.0083 hartree

atom x y z Fx Fy Fz
C1 -3.929 1.202 -4.805 0.0299 -0.0371 0.0140
C2 -2.563 -0.544 -4.217 -0.0112 0.0205 -0.0083
C3 -0.971 -2.643 -3.509 0.0212 -0.0044 0.0085
C4 -0.402 -2.764 -0.627 0.0064 0.0630 -0.0441
O5 -0.712 -4.633 0.509 -0.0081 -0.0554 0.0356
C6 0.591 -0.358 0.496 -0.0001 0.0022 -0.0307
C7 1.312 -0.304 2.875 -0.0030 0.0077 0.0150
C8 2.256 2.028 4.161 0.0285 -0.0135 0.0231
O9 2.390 4.254 2.747 -0.0142 0.0004 -0.0119
H10 -5.048 2.730 -5.205 -0.0194 0.0247 -0.0081
H11 -1.858 -4.398 -4.008 -0.0038 -0.0094 -0.0023
H12 0.911 -2.598 -4.464 -0.0138 0.0036 0.0040
H13 0.868 1.286 -0.764 -0.0051 -0.0113 0.0091
H14 1.085 -2.022 3.990 0.0019 0.0046 0.0009
H15 1.179 2.354 5.900 -0.0014 -0.0031 -0.0006
H16 4.241 1.612 4.806 -0.0171 0.0057 -0.0051
H17 0.678 4.610 2.197 0.0095 0.0018 0.0009

C=C(C)CSCc1cccs1:

Energy above the relaxed shape: 0.0617 hartree

atom x y z Fx Fy Fz
C1 2.560 -1.573 2.735 -0.0390 0.0882 0.0502
C2 1.590 -3.220 1.232 -0.0094 -0.0554 -0.0570
C3 3.245 -5.350 0.253 -0.0354 -0.0234 0.0135
C4 -1.080 -3.220 0.095 0.0269 0.1004 0.0530
S5 -1.042 -2.470 -3.150 -0.0054 0.0049 -0.0277
C6 0.240 0.720 -3.278 -0.0103 0.0018 0.0968
C7 -1.370 2.697 -1.780 0.0539 -0.0122 0.0201
C8 -0.554 4.332 0.113 0.0164 0.0123 -0.0096
C9 -2.595 6.037 1.114 0.1128 -0.0319 0.0042
C10 -4.650 5.199 0.085 -0.1302 0.0351 0.0006
S11 -4.475 2.822 -2.062 -0.0377 0.0018 -0.0074
H12 1.284 0.118 3.466 0.0274 -0.0367 -0.0153
H13 4.427 -1.542 3.459 0.0150 -0.0057 0.0012
H14 2.284 -7.161 0.869 0.0127 0.0149 -0.0072
H15 5.039 -5.280 1.167 0.0157 -0.0007 -0.0003
H16 3.337 -5.453 -1.800 0.0036 0.0048 0.0014
H17 -2.162 -1.627 1.288 0.0136 -0.0370 -0.0287
H18 -1.919 -4.950 0.259 -0.0251 -0.0453 0.0053
H19 2.128 0.692 -2.374 -0.0082 0.0022 -0.0095
H20 0.304 1.313 -5.090 0.0056 0.0101 -0.0627
H21 1.506 4.435 0.578 -0.0228 0.0016 -0.0017
H22 -2.054 7.481 2.476 -0.0162 -0.0031 -0.0047
H23 -6.589 6.169 0.530 0.0358 -0.0267 -0.0145

CC(C)(C)CC(O)(O)Br:

Energy above the relaxed shape: 0.3942 hartree

atom x y z Fx Fy Fz
C1 1.049 -3.324 0.604 0.5093 0.4183 0.2238
C2 1.066 -0.297 -0.513 -0.0154 -0.1414 -0.0960
C3 1.880 -1.507 -3.465 -0.1923 0.1564 0.0046
C4 3.182 1.285 0.084 0.0102 -0.0243 0.1428
C5 -1.783 0.811 -0.565 0.1144 -0.2172 -0.1441
C6 -2.637 1.410 1.571 -0.1357 0.1499 0.1784
O7 -5.399 2.018 1.581 0.0340 -0.0688 0.0447
O8 -1.951 0.216 3.633 -0.0625 0.0285 0.0820
Br9 -1.498 5.206 1.711 0.0122 0.0221 0.0129
H10 0.677 -2.651 2.549 0.0136 -0.0300 0.0039
H11 2.983 -4.269 0.364 -0.0306 0.0192 0.0054
H12 -0.055 -4.135 0.209 -0.4888 -0.3513 -0.1941
H13 3.579 -2.024 -3.710 0.1264 -0.0417 -0.0084
H14 0.342 -2.661 -4.285 0.0141 -0.0002 0.0074
H15 1.539 0.634 -4.463 0.0178 -0.0590 0.0049
H16 5.041 0.306 0.420 -0.0173 0.0112 -0.0250
H17 3.096 3.135 -0.557 0.0079 0.0304 -0.0188
H18 2.706 1.460 2.409 0.0175 0.0123 -0.0482
H19 -1.803 1.783 -2.118 -0.0148 0.0746 -0.0765
H20 -3.045 -0.952 -1.090 0.0240 0.0201 0.0041
H21 -5.828 3.252 0.424 0.0014 0.0313 -0.0289
H22 -3.177 1.114 5.241 0.0547 -0.0405 -0.0749

COC(=O)/C=C(\O)COC(C)=O:

Energy above the relaxed shape: 0.0160 hartree

atom x y z Fx Fy Fz
C1 2.192 -1.226 7.869 0.0027 -0.0410 0.0092
O2 1.248 -1.515 5.313 0.0061 0.0093 0.0242
C3 1.576 0.548 3.938 -0.0065 -0.0006 -0.0270
O4 2.620 2.487 4.644 0.0022 -0.0027 0.0113
C5 0.579 0.262 1.382 -0.0083 -0.0438 0.0364
C6 0.767 2.145 -0.185 0.0084 0.0549 -0.0714
O7 1.881 4.419 0.202 0.0029 -0.0241 0.0384
C8 -0.118 2.098 -2.919 -0.0166 -0.0084 -0.0004
O9 -1.358 -0.298 -3.410 0.0068 0.0107 0.0044
C10 -2.218 -0.571 -5.807 -0.0019 -0.0525 0.0508
C11 -3.410 -3.094 -6.144 -0.0226 -0.0178 0.0230
O12 -2.005 0.922 -7.395 0.0090 0.0582 -0.0515
H13 4.228 -0.921 7.857 -0.0027 0.0009 -0.0020
H14 1.286 0.258 8.914 -0.0064 0.0085 -0.0023
H15 1.775 -3.092 8.822 0.0049 0.0226 -0.0129
H16 -0.347 -1.487 0.794 0.0056 0.0093 0.0044
H17 2.497 4.218 2.030 -0.0066 0.0108 -0.0244
H18 -1.520 3.611 -3.252 0.0095 -0.0042 0.0035
H19 1.429 2.349 -4.282 -0.0022 0.0004 0.0092
H20 -2.130 -4.637 -5.560 -0.0053 0.0093 -0.0031
H21 -5.150 -3.239 -4.866 0.0236 0.0020 -0.0197
H22 -3.932 -3.301 -8.110 -0.0024 -0.0018 0.0000